A relaxed molecule, calculated positions (Å). Atoms in the order of the SMILES, hydrogens last

**C=CCCSC[SiH3]**

atom x y z
C1 3.403 0.112 0.830
C2 2.366 -0.541 1.355
C3 0.935 -0.152 1.154
C4 0.158 -1.246 0.427
S5 -1.593 -0.873 0.184
C6 -1.492 0.441 -1.045
Si7 -3.216 0.972 -1.564
H8 4.419 -0.213 0.997
H9 3.256 0.997 0.223
H10 2.548 -1.424 1.958
H11 0.452 0.031 2.116
H12 0.891 0.779 0.587
H13 0.172 -2.169 1.008
H14 0.610 -1.460 -0.542
H15 -0.950 0.084 -1.922
H16 -0.964 1.307 -0.643
H17 -3.948 -0.173 -2.135
H18 -3.095 2.033 -2.583
H19 -3.956 1.496 -0.401